# Bond dissociation enthalpy by substituent (calculated, gas phase, 298.15 K, from a machine-learned potential, ±0.5 kcal/mol)

| substituent | molecule | product | bond dissociation enthalpy (kcal/mol) |
| --- | --- | --- | --- |
| tert-butyl | CC(C)(C)CC(=O)CN[N+](=O)[O-] | CC(C)(C)C[C]=O + [CH2]N[N+](=O)[O-] | 77.1 |
| acetoxy | CC(=O)OCC(=O)CN[N+](=O)[O-] | CC(=O)OC[C]=O + [CH2]N[N+](=O)[O-] | 78.6 |
| H | CC(=O)CN[N+](=O)[O-] | C[C]=O + [CH2]N[N+](=O)[O-] | 77.7 |
| methylthio | CSCC(=O)CN[N+](=O)[O-] | CSC[C]=O + [CH2]N[N+](=O)[O-] | 79.0 |
| methylsulfonyl | CS(=O)(=O)CC(=O)CN[N+](=O)[O-] | CS(=O)(=O)C[C]=O + [CH2]N[N+](=O)[O-] | 80.8 |
| nitro | O=C(CN[N+](=O)[O-])C[N+](=O)[O-] | O=[C]C[N+](=O)[O-] + [CH2]N[N+](=O)[O-] | 77.5 |
| dimethylamino | CN(C)CC(=O)CN[N+](=O)[O-] | CN(C)C[C]=O + [CH2]N[N+](=O)[O-] | 77.6 |
| ethynyl | C#CCC(=O)CN[N+](=O)[O-] | C#CC[C]=O + [CH2]N[N+](=O)[O-] | 79.1 |